Calculated conformers (isolated molecules, atoms numbered as in the SMILES, hydrogens last, ±0.1 kcal/mol)

CC(=O)[C@]12CCC[C@]1(Cn1cccc1)CCC2:

conformer: shape | ΔE (kcal/mol)
1: C1-C2-C4-C5 -65°; C7-C8-C9-N10 -70°; C8-C9-N10-C11 91° | 0.00
2: C1-C2-C4-C5 -61°; C7-C8-C9-N10 165°; C8-C9-N10-C11 76° | 0.63
3: C1-C2-C4-C5 11°; C7-C8-C9-N10 -67°; C8-C9-N10-C11 91° | 1.14
4: C1-C2-C4-C5 -147°; C7-C8-C9-N10 -69°; C8-C9-N10-C11 93° | 1.19

CCc1nscc1[C@@H](O)c1cccc2snnc12:

1: C1-C2-C3-N4 77°; C6-C7-C8-O9 -122°; C7-C8-O9-H26 68°; C7-C8-C10-C11 97°; hydrogen bond O9-H···N17 2.10 Å | 0.00
2: C1-C2-C3-N4 -80°; C6-C7-C8-O9 -5°; C7-C8-O9-H26 67°; C7-C8-C10-C11 111°; hydrogen bond O9-H···N17 2.19 Å | 0.49
3: C1-C2-C3-N4 11°; C6-C7-C8-O9 -22°; C7-C8-O9-H26 70°; C7-C8-C10-C11 104°; hydrogen bond O9-H···N17 2.11 Å | 0.58
4: C1-C2-C3-N4 -74°; C6-C7-C8-O9 -25°; C7-C8-O9-H26 70°; C7-C8-C10-C11 103°; hydrogen bond O9-H···N17 2.10 Å | 0.65
5: C1-C2-C3-N4 -92°; C6-C7-C8-O9 -85°; C7-C8-O9-H26 -32°; C7-C8-C10-C11 -106° | 1.10

NC(=O)/C=C/OCCl:

1: H9-N1-C2-O3 -9°; N1-C2-C4-C5 -178°; C4-C5-O6-C7 6°; C5-O6-C7-Cl8 -77° | 0.00
2: H9-N1-C2-O3 -169°; N1-C2-C4-C5 -178°; C4-C5-O6-C7 -173°; C5-O6-C7-Cl8 75° | 0.65
3: H9-N1-C2-O3 -153°; N1-C2-C4-C5 27°; C4-C5-O6-C7 -3°; C5-O6-C7-Cl8 76° | 1.99
4: H9-N1-C2-O3 -1°; N1-C2-C4-C5 -180°; C4-C5-O6-C7 0°; C5-O6-C7-Cl8 179° | 2.64
5: H9-N1-C2-O3 152°; N1-C2-C4-C5 -25°; C4-C5-O6-C7 179°; C5-O6-C7-Cl8 71° | 2.72

NC(=O)/C=C\OCCl:

1: H9-N1-C2-O3 -173°; N1-C2-C4-C5 0°; C4-C5-O6-C7 -174°; C5-O6-C7-Cl8 74° | 0.00
2: H9-N1-C2-O3 -163°; N1-C2-C4-C5 -146°; C4-C5-O6-C7 9°; C5-O6-C7-Cl8 66° | 2.61
3: H9-N1-C2-O3 178°; N1-C2-C4-C5 3°; C4-C5-O6-C7 172°; C5-O6-C7-Cl8 174° | 3.05
4: H9-N1-C2-O3 11°; N1-C2-C4-C5 171°; C4-C5-O6-C7 -179°; C5-O6-C7-Cl8 72° | 3.47
5: H9-N1-C2-O3 172°; N1-C2-C4-C5 169°; C4-C5-O6-C7 -30°; C5-O6-C7-Cl8 -137° | 4.59

c1ccc(O[C@@H]2N[C@@H]2[C@@H]2CO2)cc1:

1: C3-C4-O5-C6 9°; C4-O5-C6-N7 -80°; N7-C8-C9-C10 61°; hydrogen bond N7-H···O11 2.24 Å | 0.00
2: C3-C4-O5-C6 10°; C4-O5-C6-N7 -84°; N7-C8-C9-C10 176° | 0.20
3: C3-C4-O5-C6 179°; C4-O5-C6-N7 152°; N7-C8-C9-C10 176° | 0.48
4: C3-C4-O5-C6 -170°; C4-O5-C6-N7 -83°; N7-C8-C9-C10 164° | 0.56
5: C3-C4-O5-C6 -180°; C4-O5-C6-N7 153°; N7-C8-C9-C10 59°; hydrogen bond N7-H···O11 2.25 Å | 0.73

c1ccc(O[C@@H]2N[C@H]2[C@H]2CO2)cc1:

1: C3-C4-O5-C6 -170°; C4-O5-C6-N7 -85°; N7-C8-C9-C10 -45° | 0.00
2: C3-C4-O5-C6 0°; C4-O5-C6-N7 153°; N7-C8-C9-C10 -44° | 0.81
3: C3-C4-O5-C6 11°; C4-O5-C6-N7 -85°; N7-C8-C9-C10 -173° | 1.40